**Computed electron affinities of radicals (isolated molecules, 298.15 K, machine-learned potential, ±3 kJ/mol)**

radical: anion, electron affinity (kJ/mol)
[CH2]C(=O)OC1CCC(CC#N)C1: [CH2-]C(=O)OC1CCC(CC#N)C1, 209
CC(=O)OC1CCC([CH]C#N)C1: CC(=O)OC1CCC([CH-]C#N)C1, 154
[CH2]C(=O)c1c(O)ccnc1SCNS(=O)(=O)c1cnc(NO)nn1: [CH2-]C(=O)c1c(O)ccnc1SCNS(=O)(=O)c1cnc(NO)nn1, 373
CC(=O)c1c([O])ccnc1SCNS(=O)(=O)c1cnc(NO)nn1: CC(=O)c1c([O-])ccnc1SCNS(=O)(=O)c1cnc(NO)nn1, 429
CC(=O)c1c(O)ccnc1SC[N]S(=O)(=O)c1cnc(NO)nn1: CC(=O)c1c(O)ccnc1SC[N-]S(=O)(=O)c1cnc(NO)nn1, 400
CC(=O)c1c(O)ccnc1SCNS(=O)(=O)c1cnc([N]O)nn1: CC(=O)c1c(O)ccnc1SCNS(=O)(=O)c1cnc([N-]O)nn1, 320
CC(=O)c1c(O)ccnc1SCNS(=O)(=O)c1cnc(N[O])nn1: CC(=O)c1c(O)ccnc1SCNS(=O)(=O)c1cnc(N[O-])nn1, 265
[CH2]C(=O)Nc1ccc2ccc(C#N)cc2n1: [CH2-]C(=O)Nc1ccc2ccc(C#N)cc2n1, 243
CC(=O)[N]c1ccc2ccc(C#N)cc2n1: CC(=O)[N-]c1ccc2ccc(C#N)cc2n1, 325